Calculated bonds broken and formed (gas phase, 298.15 K, bond dissociation enthalpies in kJ/mol, machine-learned potential, ±3 kJ/mol)

CS(=O)(=O)COC(=O)OCC1CCC1 + OO → CS(=O)(=O)COC(=O)O + OOCC1CCC1
Broken: C-O in CS(=O)(=O)COC(=O)OCC1CCC1 432.2, O-O in OO 209.5
Formed: C-O in CS(=O)(=O)COC(=O)O 470.0, O-O in OOCC1CCC1 181.0
ΔH = 641.7 - 651.0 = -9.3 kJ/mol